**Tautomers, computed (isolated molecules, 298.15 K, ±0.2 to 0.8 kcal/mol)**

tautomer A: tautomer B | ΔH (A to B) (kcal/mol) | ΔG (A to B) (kcal/mol)
- Nc1cccc(N=C(O)CCc2ccccc2)c1: Nc1cccc(NC(=O)CCc2ccccc2)c1 | -9.4 | -9.7
- Nc1cccc(NC(O)=CCc2ccccc2)c1: Nc1cccc(NC(=O)CCc2ccccc2)c1 | -24.7 | -24.9
- CC(C)(C)C(C=CCc1ccccc1)=CO: CC(C)(C)C(C=O)C=CCc1ccccc1 | -4.5 | -5.1
- C=C(O)S: CC(O)=S | -15.2 | -15.1
- CC(=O)S: CC(O)=S | 4.0 | 4.7
- CC(=O)OC1CCCC1=C(O)O: CC(=O)OC1CCCC1C(=O)O | -19.2 | -18.8
- C=C(O)OC1CCCC1C(=O)O: CC(=O)OC1CCCC1C(=O)O | -28.0 | -27.2
- C=C(O)OC1CCCC1=C(O)O: CC(=O)OC1CCCC1C(=O)O | -49.4 | -49.1